## Bonds broken and formed (calculated, isolated molecules, 298.15 K, bond dissociation enthalpies in kJ/mol, machine-learned potential, ±2 kJ/mol)

C#Cc1cnccn1 + ammonia, N → aminoacetylene, C#CN + c1cnccn1: ΔH 49.7 kJ/mol
  broken: C-C in C#Cc1cnccn1 556.3, N-H in ammonia, N 448.6
  formed: C-N in aminoacetylene, C#CN 505.5, C-H in c1cnccn1 449.7

C=Cc1cnc(-c2ccccc2)cn1 + hydrogen peroxide, OO → water, O + C=C(O)c1cnc(-c2ccccc2)cn1: ΔH -297.4 kJ/mol
  broken: H-C in C=Cc1cnc(-c2ccccc2)cn1 437.5, O-O in hydrogen peroxide, OO 209.5
  formed: H-O in water, O 496.4, C-O in C=C(O)c1cnc(-c2ccccc2)cn1 448.0